**Conformers, computed (isolated molecules, atoms numbered as in the SMILES, hydrogens last, ±0.004 eV)**

**C[S@@](=O)/C=C/[C@H](C=O)[Si](C)(C)C**

conformer  shape                                                                      ΔE (eV)
1          C1-S2-C4-C5 -121°; C4-C5-C6-C7 22°; C5-C6-C7-O8 -28°; C5-C6-Si9-C10 63°    0.000
2          C1-S2-C4-C5 -117°; C4-C5-C6-C7 -140°; C5-C6-C7-O8 152°; C5-C6-Si9-C10 64°  0.031
3          C1-S2-C4-C5 129°; C4-C5-C6-C7 34°; C5-C6-C7-O8 -27°; C5-C6-Si9-C10 63°     0.073
4          C1-S2-C4-C5 121°; C4-C5-C6-C7 -151°; C5-C6-C7-O8 -28°; C5-C6-Si9-C10 52°   0.080

**C[S@@](=O)/C=C\[C@@H](C=O)[Si](C)(C)C**

conformer  shape                                                                      ΔE (eV)
1          C1-S2-C4-C5 -125°; C4-C5-C6-C7 149°; C5-C6-C7-O8 22°; C5-C6-Si9-C10 -176°  0.000
2          C1-S2-C4-C5 132°; C4-C5-C6-C7 143°; C5-C6-C7-O8 29°; C5-C6-Si9-C10 -176°   0.071
3          C1-S2-C4-C5 123°; C4-C5-C6-C7 -50°; C5-C6-C7-O8 17°; C5-C6-Si9-C10 170°    0.088

**C[S@@](=O)/C=C\[C@H](C=O)[Si](C)(C)C**

conformer  shape                                                                       ΔE (eV)
1          C1-S2-C4-C5 -128°; C4-C5-C6-C7 -142°; C5-C6-C7-O8 -22°; C5-C6-Si9-C10 -58°  0.000
2          C1-S2-C4-C5 128°; C4-C5-C6-C7 -148°; C5-C6-C7-O8 -25°; C5-C6-Si9-C10 -72°   0.025

**C[S@@](=O)/C=C\[C@H](S)C=O**

conformer  shape                                                                       ΔE (eV)
1          C1-S2-C4-C5 -110°; C4-C5-C6-S7 -177°; C5-C6-S7-H16 -68°; C5-C6-C8-O9 23°    0.000
2          C1-S2-C4-C5 -114°; C4-C5-C6-S7 -88°; C5-C6-S7-H16 87°; C5-C6-C8-O9 2°       0.044
3          C1-S2-C4-C5 -131°; C4-C5-C6-S7 -146°; C5-C6-S7-H16 -108°; C5-C6-C8-O9 113°  0.059
4          C1-S2-C4-C5 -110°; C4-C5-C6-S7 -168°; C5-C6-S7-H16 161°; C5-C6-C8-O9 2°     0.081

**C[S@@](=O)/C=C/CC=O**

conformer  shape                                                   ΔE (eV)
1          C1-S2-C4-C5 -119°; C4-C5-C6-C7 -7°; C5-C6-C7-O8 -1°     0.000
2          C1-S2-C4-C5 -120°; C4-C5-C6-C7 -119°; C5-C6-C7-O8 127°  0.002
3          C1-S2-C4-C5 -118°; C4-C5-C6-C7 118°; C5-C6-C7-O8 -130°  0.005
4          C1-S2-C4-C5 -113°; C4-C5-C6-C7 -116°; C5-C6-C7-O8 3°    0.009
5          C1-S2-C4-C5 117°; C4-C5-C6-C7 123°; C5-C6-C7-O8 0°      0.046